Conformers (calculated, isolated molecules, atoms numbered as in the SMILES, hydrogens last, ±0.4 kJ/mol)

**O=[N+]([O-])[C@@H]1C[C@@H]2C[C@H](NO)S[C@@H](SCS)[C@H]2C1**

conformer: shape | ΔE (kJ/mol)
- 1: O1-N2-C4-C5 67°; C7-C8-N9-O10 -67°; C8-N9-O10-H26 124°; S11-C12-S13-C14 -56°; C12-S13-C14-S15 -57°; C5 on C6 equatorial; N9 on C8 equatorial; S13 on C12 axial; C17 on C16 equatorial | 0.0
- 2: O1-N2-C4-C5 64°; C7-C8-N9-O10 60°; C8-N9-O10-H26 124°; S11-C12-S13-C14 -63°; C12-S13-C14-S15 -63°; C5 on C6 equatorial; N9 on C8 equatorial; S13 on C12 axial; C17 on C16 equatorial | 0.2
- 3: O1-N2-C4-C5 64°; C7-C8-N9-O10 178°; C8-N9-O10-H26 -123°; S11-C12-S13-C14 -63°; C12-S13-C14-S15 -70°; C5 on C6 equatorial; N9 on C8 equatorial; S13 on C12 axial; C17 on C16 equatorial | 0.7
- 4: O1-N2-C4-C5 -120°; C7-C8-N9-O10 179°; C8-N9-O10-H26 -123°; S11-C12-S13-C14 -60°; C12-S13-C14-S15 -180°; C5 on C6 equatorial; N9 on C8 equatorial; S13 on C12 axial; C17 on C16 equatorial | 4.2
- 5: O1-N2-C4-C5 -113°; C7-C8-N9-O10 73°; C8-N9-O10-H26 -125°; S11-C12-S13-C14 -138°; C12-S13-C14-S15 61°; C5 on C6 equatorial; N9 on C8 equatorial; S13 on C12 axial; C17 on C16 equatorial | 11.9

**C#CCC[C@@H](CO)Cc1ccccc1**

- 1: C2-C3-C4-C5 -60°; C3-C4-C5-C6 170°; C4-C5-C6-O7 179°; C5-C6-O7-H23 65°; C4-C5-C8-C9 -61° | 0.0
- 2: C2-C3-C4-C5 55°; C3-C4-C5-C6 60°; C4-C5-C6-O7 178°; C5-C6-O7-H23 170°; C4-C5-C8-C9 -62° | 2.5
- 3: C2-C3-C4-C5 173°; C3-C4-C5-C6 56°; C4-C5-C6-O7 44°; C5-C6-O7-H23 65°; C4-C5-C8-C9 -70° | 2.9
- 4: C2-C3-C4-C5 -177°; C3-C4-C5-C6 166°; C4-C5-C6-O7 66°; C5-C6-O7-H23 -71°; C4-C5-C8-C9 175° | 3.7
- 5: C2-C3-C4-C5 172°; C3-C4-C5-C6 60°; C4-C5-C6-O7 61°; C5-C6-O7-H23 84°; C4-C5-C8-C9 -178° | 3.8

**COCN(C=O)CS(C)(=O)=O**

- 1: C1-O2-C3-N4 -70°; O2-C3-N4-C5 106°; C3-N4-C5-O6 -179°; C3-N4-C7-S8 -88°; N4-C7-S8-C9 -70° | 0.0
- 2: C1-O2-C3-N4 171°; O2-C3-N4-C5 101°; C3-N4-C5-O6 -178°; C3-N4-C7-S8 -89°; N4-C7-S8-C9 -68° | 3.7
- 3: C1-O2-C3-N4 -67°; O2-C3-N4-C5 -76°; C3-N4-C5-O6 -179°; C3-N4-C7-S8 84°; N4-C7-S8-C9 70° | 6.6
- 4: C1-O2-C3-N4 159°; O2-C3-N4-C5 72°; C3-N4-C5-O6 -168°; C3-N4-C7-S8 61°; N4-C7-S8-C9 52° | 10.1

**NC(=O)C1=C[C@@H](c2ccccc2)C1**

- 1: H14-N1-C2-O3 -176°; N1-C2-C4-C5 179°; C5-C6-C7-C8 -147° | 0.0
- 2: H14-N1-C2-O3 0°; N1-C2-C4-C5 1°; C5-C6-C7-C8 45° | 0.3

**CO/C(Cc1ccncc1)=N\COC(F)(F)F**

- 1: C1-O2-C3-C4 4°; O2-C3-C4-C5 78°; C3-C4-C5-C6 45°; C3-N11-C12-O13 -173°; N11-C12-O13-C14 90° | 0.0
- 2: C1-O2-C3-C4 5°; O2-C3-C4-C5 76°; C3-C4-C5-C6 -140°; C3-N11-C12-O13 -174°; N11-C12-O13-C14 92° | 0.0
- 3: C1-O2-C3-C4 7°; O2-C3-C4-C5 75°; C3-C4-C5-C6 44°; C3-N11-C12-O13 -178°; N11-C12-O13-C14 -91° | 1.5
- 4: C1-O2-C3-C4 7°; O2-C3-C4-C5 75°; C3-C4-C5-C6 43°; C3-N11-C12-O13 -178°; N11-C12-O13-C14 70° | 2.2

**O=C(/C=C(/O)C(=O)O)Cc1ccc(Cl)cc1**

- 1: O1-C2-C3-C4 1°; C3-C4-O5-H18 180°; C3-C4-C6-O7 -180°; C4-C6-O8-H19 0°; O1-C2-C9-C10 106°; hydrogen bond O5-H···O7 1.85 Å; hydrogen bond O8-H···O1 1.52 Å | 0.0
- 2: O1-C2-C3-C4 2°; C3-C4-O5-H18 -180°; C3-C4-C6-O7 179°; C4-C6-O8-H19 0°; O1-C2-C9-C10 111°; hydrogen bond O5-H···O7 1.85 Å; hydrogen bond O8-H···O1 1.52 Å | 0.0
- 3: O1-C2-C3-C4 0°; C3-C4-O5-H18 180°; C3-C4-C6-O7 180°; C4-C6-O8-H19 0°; O1-C2-C9-C10 4°; hydrogen bond O5-H···O7 1.85 Å; hydrogen bond O8-H···O1 1.53 Å | 3.8